## Electron affinities of radicals, calculated (gas phase, 298.15 K, from a machine-learned potential, ±2 kJ/mol)

radical: anion; electron affinity (kJ/mol)
COC(=O)CC(=O)[CH]O: COC(=O)CC(=O)[CH-]O; 161
COC(=O)CC(C)OC(=O)[CH]c1ccco1: COC(=O)CC(C)OC(=O)[CH-]c1ccco1; 185
C=CN(C)C[CH]C(=O)O: C=CN(C)C[CH-]C(=O)O; 205
COC(=O)[CH]C(C)OC(=O)Cc1ccco1: COC(=O)[CH-]C(C)OC(=O)Cc1ccco1; 219
COC(=O)[CH]C(=O)CO: COC(=O)[CH-]C(=O)CO; 312
C=CN(C)CCC([O])=O: C=CN(C)CCC(=O)[O-]; 335
CC(C)(C)NCc1c(Br)nnn1B([O])OC(=O)O: CC(C)(C)NCc1c(Br)nnn1B([O-])OC(=O)O; 424
CC(C)(C)NCc1c(Br)nnn1B(O)OC([O])=O: CC(C)(C)NCc1c(Br)nnn1B(O)OC(=O)[O-]; 446